## Calculated enthalpies of homolysis of c1cc2nnsc2cn1 (gas phase, 298.15 K, ±0.5 kcal/mol)

bond: radicals formed, enthalpy of homolysis (kcal/mol)
C-H: [c]1cc2nnsc2cn1 + hydrogen atom ([H]), 109.4
C-H: [c]1cncc2snnc12 + hydrogen atom ([H]), 115.5
C-H: [c]1nccc2nnsc12 + hydrogen atom ([H]), 107.2